## Reaction enthalpies from bond strengths (calculated, gas phase, 298.15 K, bond dissociation enthalpies in kcal/mol, ±0.5 kcal/mol)

C=CC(C)NC=CCO + [H][H] -> C=CCO + C=CC(C)N
Broken: C-N in C=CC(C)NC=CCO 101.0, H-H in [H][H] 104.1
Formed: C-H in C=CCO 111.2, N-H in C=CC(C)N 101.2
ΔH = 205.1 - 212.4 = -7.3 kcal/mol